## Bond lengths and angles, computed (gas phase, atoms numbered as in the SMILES, hydrogens last)

### FC(F)[C@@H](Cl)CC1CC1

bond: length (Å)
F1-C2: 1.352
C2-F3: 1.361
C2-C4: 1.515
C4-Cl5: 1.787
C4-C6: 1.517
C6-C7: 1.503
C7-C8: 1.499
C8-C9: 1.506
C9-C7: 1.503

angle: value (degrees)
F1-C2-F3: 107.1
F1-C2-C4: 111.0
F3-C2-C4: 108.3
C2-C4-Cl5: 107.6
C2-C4-C6: 113.1
Cl5-C4-C6: 111.3
C4-C6-C7: 112.4
C6-C7-C8: 119.0
C6-C7-C9: 118.8
C8-C7-C9: 60.2
C7-C8-C9: 60.0
C8-C9-C7: 59.8

### NC(=O)C[C@@](N)(O)[C@@H]1CO1

bond: length (Å)
N1-C2: 1.355
C2=O3: 1.218
C2-C4: 1.521
C4-C5: 1.525
C5-N6: 1.456
C5-O7: 1.413
C5-C8: 1.516
C8-C9: 1.455
C9-O10: 1.442
O10-C8: 1.433

angle: value (degrees)
N1-C2-O3: 123.1
N1-C2-C4: 115.8
O3-C2-C4: 121.1
C2-C4-C5: 116.3
C4-C5-N6: 110.3
C4-C5-O7: 105.6
C4-C5-C8: 111.4
N6-C5-O7: 112.5
N6-C5-C8: 107.3
O7-C5-C8: 109.7
C5-C8-C9: 121.1
C5-C8-O10: 113.8
C9-C8-O10: 59.9
C8-C9-O10: 59.3